Bond strengths, calculated (isolated molecules, 298.15 K, ±0.5 kcal/mol)

C1CNC2COCNC2C1:

{"bond": "C-H", "radicals_formed": "[CH]1CNC2COCNC2C1 + [H]", "bond_dissociation_enthalpy_kcal_per_mol": 96.9}
{"bond": "C-H", "radicals_formed": "[CH]1CCC2NCOCC2N1 + [H]", "bond_dissociation_enthalpy_kcal_per_mol": 89.2}
{"bond": "N-H", "radicals_formed": "C1C[N]C2COCNC2C1 + [H]", "bond_dissociation_enthalpy_kcal_per_mol": 91.5}
{"bond": "C-H", "radicals_formed": "C1CN[C]2COCNC2C1 + [H]", "bond_dissociation_enthalpy_kcal_per_mol": 89.4}
{"bond": "C-H", "radicals_formed": "[CH]1OCNC2CCCNC12 + [H]", "bond_dissociation_enthalpy_kcal_per_mol": 93.7}
{"bond": "C-H", "radicals_formed": "[CH]1NC2CCCNC2CO1 + [H]", "bond_dissociation_enthalpy_kcal_per_mol": 92.2}
{"bond": "N-H", "radicals_formed": "C1CNC2COC[N]C2C1 + [H]", "bond_dissociation_enthalpy_kcal_per_mol": 96.0}
{"bond": "C-H", "radicals_formed": "C1CNC2COCN[C]2C1 + [H]", "bond_dissociation_enthalpy_kcal_per_mol": 92.1}
{"bond": "C-H", "radicals_formed": "[CH]1CCNC2COCNC12 + [H]", "bond_dissociation_enthalpy_kcal_per_mol": 98.0}

C1CNC2COCNCC2C1:

{"bond": "C-H", "radicals_formed": "[CH]1CNC2COCNCC2C1 + [H]", "bond_dissociation_enthalpy_kcal_per_mol": 99.4}
{"bond": "C-H", "radicals_formed": "[CH]1CCC2CNCOCC2N1 + [H]", "bond_dissociation_enthalpy_kcal_per_mol": 91.1}
{"bond": "N-H", "radicals_formed": "C1C[N]C2COCNCC2C1 + [H]", "bond_dissociation_enthalpy_kcal_per_mol": 93.8}
{"bond": "C-H", "radicals_formed": "C1CN[C]2COCNCC2C1 + [H]", "bond_dissociation_enthalpy_kcal_per_mol": 91.1}
{"bond": "C-H", "radicals_formed": "[CH]1OCNCC2CCCNC12 + [H]", "bond_dissociation_enthalpy_kcal_per_mol": 97.0}
{"bond": "C-H", "radicals_formed": "[CH]1NCC2CCCNC2CO1 + [H]", "bond_dissociation_enthalpy_kcal_per_mol": 93.6}
{"bond": "N-H", "radicals_formed": "C1CNC2COC[N]CC2C1 + [H]", "bond_dissociation_enthalpy_kcal_per_mol": 94.2}
{"bond": "C-H", "radicals_formed": "[CH]1NCOCC2NCCCC12 + [H]", "bond_dissociation_enthalpy_kcal_per_mol": 96.2}
{"bond": "C-H", "radicals_formed": "C1CNC2COCNC[C]2C1 + [H]", "bond_dissociation_enthalpy_kcal_per_mol": 96.4}
{"bond": "C-H", "radicals_formed": "[CH]1CCNC2COCNCC12 + [H]", "bond_dissociation_enthalpy_kcal_per_mol": 99.1}

C1CNC2NCCCC2OC1:

{"bond": "C-H", "radicals_formed": "[CH]1CNC2NCCCC2OC1 + [H]", "bond_dissociation_enthalpy_kcal_per_mol": 96.4}
{"bond": "C-H", "radicals_formed": "[CH]1CCOC2CCCNC2N1 + [H]", "bond_dissociation_enthalpy_kcal_per_mol": 91.2}
{"bond": "N-H", "radicals_formed": "C1C[N]C2NCCCC2OC1 + [H]", "bond_dissociation_enthalpy_kcal_per_mol": 95.8}
{"bond": "C-H", "radicals_formed": "C1CN[C]2NCCCC2OC1 + [H]", "bond_dissociation_enthalpy_kcal_per_mol": 90.1}
{"bond": "N-H", "radicals_formed": "C1CNC2[N]CCCC2OC1 + [H]", "bond_dissociation_enthalpy_kcal_per_mol": 96.2}
{"bond": "C-H", "radicals_formed": "[CH]1CCC2OCCCNC2N1 + [H]", "bond_dissociation_enthalpy_kcal_per_mol": 92.3}
{"bond": "C-H", "radicals_formed": "[CH]1CNC2NCCCOC2C1 + [H]", "bond_dissociation_enthalpy_kcal_per_mol": 100.1}
{"bond": "C-H", "radicals_formed": "[CH]1CCNC2NCCCOC12 + [H]", "bond_dissociation_enthalpy_kcal_per_mol": 99.5}
{"bond": "C-H", "radicals_formed": "C1CNC2NCCC[C]2OC1 + [H]", "bond_dissociation_enthalpy_kcal_per_mol": 97.2}
{"bond": "C-H", "radicals_formed": "[CH]1CCNC2NCCCC2O1 + [H]", "bond_dissociation_enthalpy_kcal_per_mol": 93.8}

C1CNC2NCSC2C1:

{"bond": "C-H", "radicals_formed": "[CH]1CNC2NCSC2C1 + [H]", "bond_dissociation_enthalpy_kcal_per_mol": 100.1}
{"bond": "C-H", "radicals_formed": "[CH]1CCC2SCNC2N1 + [H]", "bond_dissociation_enthalpy_kcal_per_mol": 93.0}
{"bond": "N-H", "radicals_formed": "C1C[N]C2NCSC2C1 + [H]", "bond_dissociation_enthalpy_kcal_per_mol": 96.2}
{"bond": "C-H", "radicals_formed": "C1CN[C]2NCSC2C1 + [H]", "bond_dissociation_enthalpy_kcal_per_mol": 91.9}
{"bond": "N-H", "radicals_formed": "C1CNC2[N]CSC2C1 + [H]", "bond_dissociation_enthalpy_kcal_per_mol": 93.5}
{"bond": "C-H", "radicals_formed": "[CH]1NC2NCCCC2S1 + [H]", "bond_dissociation_enthalpy_kcal_per_mol": 88.5}
{"bond": "C-H", "radicals_formed": "C1CNC2NCS[C]2C1 + [H]", "bond_dissociation_enthalpy_kcal_per_mol": 90.3}
{"bond": "C-H", "radicals_formed": "[CH]1CCNC2NCSC12 + [H]", "bond_dissociation_enthalpy_kcal_per_mol": 98.8}

C1CNC2OCC2C1:

{"bond": "C-H", "radicals_formed": "[CH]1CNC2OCC2C1 + [H]", "bond_dissociation_enthalpy_kcal_per_mol": 94.8}
{"bond": "C-H", "radicals_formed": "[CH]1CCC2COC2N1 + [H]", "bond_dissociation_enthalpy_kcal_per_mol": 89.0}
{"bond": "N-H", "radicals_formed": "C1C[N]C2OCC2C1 + [H]", "bond_dissociation_enthalpy_kcal_per_mol": 96.9}
{"bond": "C-H", "radicals_formed": "C1CN[C]2OCC2C1 + [H]", "bond_dissociation_enthalpy_kcal_per_mol": 93.5}
{"bond": "C-H", "radicals_formed": "[CH]1OC2NCCCC12 + [H]", "bond_dissociation_enthalpy_kcal_per_mol": 93.9}
{"bond": "C-H", "radicals_formed": "C1CNC2OC[C]2C1 + [H]", "bond_dissociation_enthalpy_kcal_per_mol": 100.8}
{"bond": "C-H", "radicals_formed": "[CH]1CCNC2OCC12 + [H]", "bond_dissociation_enthalpy_kcal_per_mol": 94.4}

C1CNC2OCCC2C1:

{"bond": "C-H", "radicals_formed": "[CH]1CNC2OCCC2C1 + [H]", "bond_dissociation_enthalpy_kcal_per_mol": 100.7}
{"bond": "C-H", "radicals_formed": "[CH]1CCC2CCOC2N1 + [H]", "bond_dissociation_enthalpy_kcal_per_mol": 93.2}
{"bond": "N-H", "radicals_formed": "C1C[N]C2OCCC2C1 + [H]", "bond_dissociation_enthalpy_kcal_per_mol": 97.5}
{"bond": "C-H", "radicals_formed": "C1CN[C]2OCCC2C1 + [H]", "bond_dissociation_enthalpy_kcal_per_mol": 94.3}
{"bond": "C-H", "radicals_formed": "[CH]1CC2CCCNC2O1 + [H]", "bond_dissociation_enthalpy_kcal_per_mol": 93.1}
{"bond": "C-H", "radicals_formed": "[CH]1COC2NCCCC12 + [H]", "bond_dissociation_enthalpy_kcal_per_mol": 98.7}
{"bond": "C-H", "radicals_formed": "C1CNC2OCC[C]2C1 + [H]", "bond_dissociation_enthalpy_kcal_per_mol": 99.0}
{"bond": "C-H", "radicals_formed": "[CH]1CCNC2OCCC12 + [H]", "bond_dissociation_enthalpy_kcal_per_mol": 98.4}

C1CNC2OCSC2C1:

{"bond": "C-H", "radicals_formed": "[CH]1CNC2OCSC2C1 + [H]", "bond_dissociation_enthalpy_kcal_per_mol": 100.8}
{"bond": "C-H", "radicals_formed": "[CH]1CCC2SCOC2N1 + [H]", "bond_dissociation_enthalpy_kcal_per_mol": 93.5}
{"bond": "N-H", "radicals_formed": "C1C[N]C2OCSC2C1 + [H]", "bond_dissociation_enthalpy_kcal_per_mol": 97.5}
{"bond": "C-H", "radicals_formed": "C1CN[C]2OCSC2C1 + [H]", "bond_dissociation_enthalpy_kcal_per_mol": 94.6}
{"bond": "C-H", "radicals_formed": "[CH]1OC2NCCCC2S1 + [H]", "bond_dissociation_enthalpy_kcal_per_mol": 90.6}
{"bond": "C-H", "radicals_formed": "C1CNC2OCS[C]2C1 + [H]", "bond_dissociation_enthalpy_kcal_per_mol": 93.5}
{"bond": "C-H", "radicals_formed": "[CH]1CCNC2OCSC12 + [H]", "bond_dissociation_enthalpy_kcal_per_mol": 99.0}

C1CNC2SCCCC23CCC3C1:

{"bond": "C-H", "radicals_formed": "[CH]1CNC2SCCCC23CCC3C1 + [H]", "bond_dissociation_enthalpy_kcal_per_mol": 97.6}
{"bond": "C-H", "radicals_formed": "[CH]1CCC2CCC23CCCSC3N1 + [H]", "bond_dissociation_enthalpy_kcal_per_mol": 93.5}
{"bond": "N-H", "radicals_formed": "C1C[N]C2SCCCC23CCC3C1 + [H]", "bond_dissociation_enthalpy_kcal_per_mol": 92.1}
{"bond": "C-H", "radicals_formed": "C1CN[C]2SCCCC23CCC3C1 + [H]", "bond_dissociation_enthalpy_kcal_per_mol": 87.3}
{"bond": "C-H", "radicals_formed": "[CH]1CCC23CCC2CCCNC3S1 + [H]", "bond_dissociation_enthalpy_kcal_per_mol": 93.1}
{"bond": "C-H", "radicals_formed": "[CH]1CSC2NCCCC3CCC32C1 + [H]", "bond_dissociation_enthalpy_kcal_per_mol": 98.0}
{"bond": "C-H", "radicals_formed": "[CH]1CCSC2NCCCC3CCC132 + [H]", "bond_dissociation_enthalpy_kcal_per_mol": 98.2}
{"bond": "C-H", "radicals_formed": "[CH]1CC2CCCNC3SCCCC123 + [H]", "bond_dissociation_enthalpy_kcal_per_mol": 97.4}
{"bond": "C-H", "radicals_formed": "[CH]1CC23CCCSC2NCCCC13 + [H]", "bond_dissociation_enthalpy_kcal_per_mol": 99.5}
{"bond": "C-H", "radicals_formed": "C1CNC2SCCCC23CC[C]3C1 + [H]", "bond_dissociation_enthalpy_kcal_per_mol": 94.4}
{"bond": "C-H", "radicals_formed": "[CH]1CCNC2SCCCC23CCC13 + [H]", "bond_dissociation_enthalpy_kcal_per_mol": 94.5}